Calculated reaction enthalpies from bond strengths (gas phase, 298.15 K, bond dissociation enthalpies in kcal/mol, machine-learned potential, ±0.5 kcal/mol)

C#CC1CC(=O)OC1=O + O (water) -> C#CO (hydroxyacetylene) + O=C1CCC(=O)O1
Broken: C-C in C#CC1CC(=O)OC1=O 114.9, O-H in O (water) 118.6
Formed: C-O in C#CO (hydroxyacetylene) 122.4, C-H in O=C1CCC(=O)O1 94.6
ΔH = 233.5 - 217.0 = 16.5 kcal/mol

CC(C)(C)CSSCS + F (hydrogen fluoride) -> CC(C)(C)F + CSSCS
Broken: C-C in CC(C)(C)CSSCS 81.4, F-H in F (hydrogen fluoride) 136.3
Formed: C-F in CC(C)(C)F 116.8, C-H in CSSCS 95.5
ΔH = 217.7 - 212.3 = 5.4 kcal/mol

CSc1cscc1S + N (ammonia) -> CSN + Sc1ccsc1
Broken: S-C in CSc1cscc1S 91.3, N-H in N (ammonia) 107.2
Formed: S-N in CSN 67.1, C-H in Sc1ccsc1 115.8
ΔH = 198.5 - 182.9 = 15.6 kcal/mol

COC(=O)c1nc2ccc([N+](=O)[O-])cc2[nH]1 + O (water) -> O=[N+]([O-])c1ccc2nc(O)[nH]c2c1 + COC=O (methyl formate)
Broken: C-C in COC(=O)c1nc2ccc([N+](=O)[O-])cc2[nH]1 110.1, O-H in O (water) 118.6
Formed: C-O in O=[N+]([O-])c1ccc2nc(O)[nH]c2c1 121.9, C-H in COC=O (methyl formate) 99.4
ΔH = 228.7 - 221.3 = 7.4 kcal/mol